Tautomers (calculated, gas phase, 298.15 K, from a machine-learned potential, ±1.7 kJ/mol)

tautomer A: tautomer B, ΔH (A to B) (kJ/mol), ΔG (A to B) (kJ/mol)
CN(C)C(F)CC(=O)O: CN(C)C(F)C=C(O)O, 80, 83